## Calculated conformers (isolated molecules, atoms numbered as in the SMILES, hydrogens last, ±0.1 kcal/mol)

### C[S@@](=O)[C@H]1O[C@H]1CO

conformer: shape, energy above the lowest (kcal/mol)
1: C1-S2-C4-O5 117°; O5-C6-C7-O8 153°; C6-C7-O8-H16 -69°; hydrogen bond O8-H···O3 2.00 Å, 0.00
2: C1-S2-C4-O5 -172°; O5-C6-C7-O8 130°; C6-C7-O8-H16 -84°; hydrogen bond O8-H···O3 1.89 Å, 0.25
3: C1-S2-C4-O5 71°; O5-C6-C7-O8 -77°; C6-C7-O8-H16 64°, 1.71
4: C1-S2-C4-O5 -174°; O5-C6-C7-O8 19°; C6-C7-O8-H16 64°; hydrogen bond O8-H···O3 1.77 Å, 2.98
5: C1-S2-C4-O5 66°; O5-C6-C7-O8 164°; C6-C7-O8-H16 178°, 3.47

### CNc1cc(S(=O)(=O)N[C@@H]2CN2)c(C#N)c(C(N)=O)c1Cl

1: C1-N2-C3-C4 3°; C4-C5-S6-O7 124°; C5-S6-N9-C10 54°; S6-N9-C10-C11 137°; C13-C16-C17-N18 70°, 0.00
2: C1-N2-C3-C4 -5°; C4-C5-S6-O7 9°; C5-S6-N9-C10 -66°; S6-N9-C10-C11 152°; C13-C16-C17-N18 -74°, 0.48
3: C1-N2-C3-C4 -5°; C4-C5-S6-O7 9°; C5-S6-N9-C10 -54°; S6-N9-C10-C11 -69°; C13-C16-C17-N18 -72°, 0.61
4: C1-N2-C3-C4 6°; C4-C5-S6-O7 11°; C5-S6-N9-C10 -54°; S6-N9-C10-C11 -71°; C13-C16-C17-N18 70°, 1.36
5: C1-N2-C3-C4 -2°; C4-C5-S6-O7 121°; C5-S6-N9-C10 62°; S6-N9-C10-C11 -102°; C13-C16-C17-N18 72°, 2.28

### NC(=O)c1ccc(CCO)cc1

1: H13-N1-C2-O3 159°; N1-C2-C4-C5 161°; C6-C7-C8-C9 82°; C7-C8-C9-O10 62°; C8-C9-O10-H21 -62°, 0.00
2: H13-N1-C2-O3 159°; N1-C2-C4-C5 -19°; C6-C7-C8-C9 83°; C7-C8-C9-O10 63°; C8-C9-O10-H21 -59°, 0.13
3: H13-N1-C2-O3 -159°; N1-C2-C4-C5 21°; C6-C7-C8-C9 91°; C7-C8-C9-O10 -180°; C8-C9-O10-H21 180°, 1.02
4: H13-N1-C2-O3 160°; N1-C2-C4-C5 163°; C6-C7-C8-C9 100°; C7-C8-C9-O10 68°; C8-C9-O10-H21 -172°, 1.13
5: H13-N1-C2-O3 -10°; N1-C2-C4-C5 -162°; C6-C7-C8-C9 90°; C7-C8-C9-O10 -178°; C8-C9-O10-H21 -65°, 1.27

### C=C[C@@H]1CC[C@@H](O)C[C@@H](/C=N/[C@H]2CCNCS2)N1

1: C1-C2-C3-C4 111°; C5-C6-O7-H28 81°; C8-C9-C10-N11 -13°; C10-N11-C12-C13 -145°; N11 on C12 axial; hydrogen bond O7-H···N11 1.95 Å, 0.00
2: C1-C2-C3-C4 130°; C5-C6-O7-H28 -54°; C8-C9-C10-N11 132°; C10-N11-C12-C13 139°; hydrogen bond N18-H···N11 2.16 Å, 4.76
3: C1-C2-C3-C4 144°; C5-C6-O7-H28 -51°; C8-C9-C10-N11 123°; C10-N11-C12-C13 120°; N11 on C12 equatorial; hydrogen bond N18-H···N11 2.12 Å, 4.89
4: C1-C2-C3-C4 130°; C5-C6-O7-H28 174°; C8-C9-C10-N11 130°; C10-N11-C12-C13 138°; hydrogen bond N18-H···N11 2.16 Å, 5.13
5: C1-C2-C3-C4 145°; C5-C6-O7-H28 -52°; C8-C9-C10-N11 -122°; C10-N11-C12-C13 133°; N11 on C12 equatorial, 5.97